Proton affinities (computed, gas phase, 298.15 K, ±1.9 kJ/mol):

CC(=O)C(C)CBr:

ion formed: atom | proton affinity (kJ/mol)
- CC(=[OH+])C(C)CBr: O | 834

CC(=O)C(C)CC(C)C:

- CC(=[OH+])C(C)CC(C)C: O | 845